Effects of one substituent, calculated (isolated molecules, 298.15 K, machine-learned potential, ±0.5 kcal/mol)

Bond dissociation enthalpy

| substituent | molecule | product | bond dissociation enthalpy (kcal/mol) |
| --- | --- | --- | --- |
| acetyl | CC(=O)CCN=[N+]=[N-] | CC(=O)[CH]CN=[N+]=[N-] + [H] | 93.9 |
| cyano | N#CCCN=[N+]=[N-] | N#C[CH]CN=[N+]=[N-] + [H] | 94.4 |
| acetamido | CC(=O)NCCN=[N+]=[N-] | CC(=O)N[CH]CN=[N+]=[N-] + [H] | 95.5 |
| nitro | [N-]=[N+]=NCC[N+](=O)[O-] | [N-]=[N+]=NC[CH][N+](=O)[O-] + [H] | 98.5 |
| isopropyl | CC(C)CCN=[N+]=[N-] | CC(C)[CH]CN=[N+]=[N-] + [H] | 99.6 |
| aminomethyl | [N-]=[N+]=NCCCN | [N-]=[N+]=NC[CH]CN + [H] | 99.9 |
| fluoro | [N-]=[N+]=NCCF | [N-]=[N+]=NC[CH]F + [H] | 100.0 |
| H | CCN=[N+]=[N-] | [CH2]CN=[N+]=[N-] + [H] | 102.7 |

| substituent | molecule | product | bond dissociation enthalpy (kcal/mol) |
| --- | --- | --- | --- |
| dimethylamino | CN(C)c1ccc(Cc2ccccc2)s1 | CN(C)c1c[c]c(Cc2ccccc2)s1 + [H] | 114.7 |
| amino | Nc1ccc(Cc2ccccc2)s1 | Nc1c[c]c(Cc2ccccc2)s1 + [H] | 114.9 |
| methylthio | CSc1ccc(Cc2ccccc2)s1 | CSc1c[c]c(Cc2ccccc2)s1 + [H] | 115.0 |
| cyclopropyl | c1ccc(Cc2ccc(C3CC3)s2)cc1 | [c]1cc(C2CC2)sc1Cc1ccccc1 + [H] | 115.1 |
| ethyl | CCc1ccc(Cc2ccccc2)s1 | CCc1c[c]c(Cc2ccccc2)s1 + [H] | 115.1 |
| methyl | Cc1ccc(Cc2ccccc2)s1 | Cc1c[c]c(Cc2ccccc2)s1 + [H] | 115.1 |
| bromo | Brc1ccc(Cc2ccccc2)s1 | Brc1c[c]c(Cc2ccccc2)s1 + [H] | 115.1 |
| H | 2-benzylthiophene (c1ccc(Cc2cccs2)cc1) | [c]1ccsc1Cc1ccccc1 + [H] | 115.2 |
| fluoro | Fc1ccc(Cc2ccccc2)s1 | Fc1c[c]c(Cc2ccccc2)s1 + [H] | 115.3 |
| acetyl | CC(=O)c1ccc(Cc2ccccc2)s1 | CC(=O)c1c[c]c(Cc2ccccc2)s1 + [H] | 115.6 |
| methoxycarbonyl | COC(=O)c1ccc(Cc2ccccc2)s1 | COC(=O)c1c[c]c(Cc2ccccc2)s1 + [H] | 115.9 |
| formyl | O=Cc1ccc(Cc2ccccc2)s1 | O=Cc1c[c]c(Cc2ccccc2)s1 + [H] | 115.9 |
| cyano | N#Cc1ccc(Cc2ccccc2)s1 | N#Cc1c[c]c(Cc2ccccc2)s1 + [H] | 116.2 |

Deprotonation enthalpy

| substituent | molecule | product | deprotonation enthalpy (kcal/mol) |
| --- | --- | --- | --- |
| carboxy | CC(CC(=O)O)C(=O)OO | C[C-](CC(=O)O)C(=O)OO | 342.5 |
| cyano | CC(CC#N)C(=O)OO | C[C-](CC#N)C(=O)OO | 347.2 |
| acetoxy | CC(=O)OCC(C)C(=O)OO | CC(=O)OC[C-](C)C(=O)OO | 350.3 |
| hydroxymethyl | CC(CCO)C(=O)OO | C[C-](CCO)C(=O)OO | 353.9 |
| isopropyl | CC(C)CC(C)C(=O)OO | C[C-](CC(C)C)C(=O)OO | 359.1 |
| aminomethyl | CC(CCN)C(=O)OO | C[C-](CCN)C(=O)OO | 359.4 |
| H | CC(C)C(=O)OO | C[C-](C)C(=O)OO | 361.3 |